## Conformers of C[Si](C)(COC[C@]12CCCC[C@@H]1NCC2)c1ccc[nH]1 (calculated, isolated molecules, atoms numbered as in the SMILES, hydrogens last, machine-learned potential, ±0.1 kcal/mol)

| conformer | shape | ΔE (kcal/mol) |
| --- | --- | --- |
| 1 | C1-Si2-C4-O5 -55°; Si2-C4-O5-C6 -155°; C4-O5-C6-C7 -180°; O5-C6-C7-C8 78°; C1-Si2-C16-C17 -93°; C6 on C7 axial; C15 on C7 equatorial; N13 on C12 equatorial; hydrogen bond N20-H···N13 2.20 Å | 0.00 |
| 2 | C1-Si2-C4-O5 -172°; Si2-C4-O5-C6 -172°; C4-O5-C6-C7 -175°; O5-C6-C7-C8 -54°; C1-Si2-C16-C17 -28°; C6 on C7 axial; C15 on C7 equatorial; N13 on C12 equatorial; hydrogen bond N20-H···O5 2.14 Å | 0.29 |
| 3 | C1-Si2-C4-O5 -172°; Si2-C4-O5-C6 -82°; C4-O5-C6-C7 180°; O5-C6-C7-C8 -60°; C1-Si2-C16-C17 117°; C6 on C7 axial; C15 on C7 equatorial; N13 on C12 equatorial | 3.11 |
| 4 | C1-Si2-C4-O5 -66°; Si2-C4-O5-C6 -180°; C4-O5-C6-C7 178°; O5-C6-C7-C8 -60°; C1-Si2-C16-C17 -33°; C6 on C7 axial; C15 on C7 equatorial; N13 on C12 equatorial | 3.27 |
| 5 | C1-Si2-C4-O5 55°; Si2-C4-O5-C6 179°; C4-O5-C6-C7 -179°; O5-C6-C7-C8 -60°; C1-Si2-C16-C17 -142°; C6 on C7 axial; C15 on C7 equatorial; N13 on C12 equatorial | 3.28 |